A distorted molecule, calculated positions (Å) and forces (meV/Å, ±9). Atoms in the order of the SMILES, hydrogens last

# F[C@@H]1C=CCC[C@H]1C1CC1

Energy above the relaxed shape: 1324 meV

| atom | x (Å) | y (Å) | z (Å) | Fx (meV/Å) | Fy (meV/Å) | Fz (meV/Å) |
| --- | --- | --- | --- | --- | --- | --- |
| F1 | 2.255 | -0.391 | -0.829 | -171 | -472 | 321 |
| C2 | 1.366 | -0.508 | 0.246 | -1194 | 2688 | -569 |
| C3 | 1.077 | -1.847 | 0.598 | 11256 | -2737 | -806 |
| C4 | 0.105 | -2.557 | 0.884 | -6208 | -2016 | 1255 |
| C5 | -1.209 | -1.834 | 0.897 | -881 | -295 | 198 |
| C6 | -1.011 | -0.323 | 0.897 | -21 | -38 | -5 |
| C7 | 0.030 | 0.104 | -0.135 | -10 | 863 | -166 |
| C8 | 0.109 | 1.602 | -0.255 | -118 | 55 | -62 |
| C9 | 0.611 | 2.236 | -1.517 | -1 | 1 | 11 |
| C10 | -0.850 | 2.313 | -1.167 | -5 | 33 | 10 |
| H11 | 1.818 | 0.059 | 1.066 | 20 | -150 | 6 |
| H12 | 2.193 | -2.511 | 0.610 | -2899 | 1849 | -67 |
| H13 | 0.101 | -3.617 | 1.114 | 338 | 193 | -111 |
| H14 | -1.791 | -2.144 | 1.766 | -92 | 56 | 18 |
| H15 | -1.791 | -2.135 | 0.020 | -46 | 13 | 9 |
| H16 | -1.952 | 0.190 | 0.694 | 15 | -11 | -11 |
| H17 | -0.679 | 0.000 | 1.888 | 6 | 1 | 10 |
| H18 | -0.245 | -0.315 | -1.109 | 20 | -9 | -20 |
| H19 | 0.356 | 2.114 | 0.669 | -7 | -16 | -4 |
| H20 | 1.200 | 3.137 | -1.434 | -5 | -6 | -4 |
| H21 | 0.905 | 1.573 | -2.316 | 3 | -11 | -7 |
| H22 | -1.250 | 3.265 | -0.852 | 4 | 16 | -6 |
| H23 | -1.533 | 1.700 | -1.736 | -6 | -6 | -1 |